Geometry (calculated, gas phase, Å, at the energy minimum)

29
C10H15N3O
C -1.26 -0.12 0.03
C 2.69 0.63 2.37
H -0.17 1.07 -1.19
H -0.85 -3.42 -2.06
C -2.07 -2.27 -0.74
H -1.07 1.96 1.46
H -1.38 -0.72 -1.92
H -0.49 3.07 0.22
C 1.05 1.90 1.13
C 1.39 0.80 1.93
O -1.62 -0.35 1.17
H -3.36 -2.39 -3.15
C -1.91 -3.18 -1.94
H -2.45 -4.11 -1.75
H -2.10 -3.00 -3.98
N -2.35 -2.48 -3.15
H 1.78 3.67 0.17
C 2.04 2.81 0.78
H 2.95 -0.22 2.99
H -3.13 -2.06 -0.57
H 4.11 3.36 0.95
N -1.32 -1.05 -0.97
H 4.70 1.41 2.35
C 3.68 1.55 2.01
N -0.75 1.10 -0.37
H 0.61 0.10 2.21
H -1.69 -2.75 0.16
C -0.37 2.07 0.64
C 3.35 2.64 1.22

Structure: NCCNC(=O)NCc1ccccc1

29
C11H13N3O2
H -1.07 0.88 -1.34
C 4.66 -3.20 -1.75
H -4.29 0.85 0.83
H -3.23 1.58 -1.42
C -1.51 1.24 0.75
C -0.79 0.71 -0.32
H 4.91 -3.35 -2.80
H -2.02 2.88 -1.30
H 4.46 -4.16 -1.27
H -1.64 1.42 2.89
O 3.15 -2.12 -0.34
N 1.85 -1.18 1.31
H -4.52 2.57 1.20
H -3.61 1.54 2.31
H 5.50 -2.74 -1.23
H 1.31 -0.78 -1.81
H -3.69 3.19 -0.84
C 0.32 -0.08 -0.00
N -2.60 2.10 0.55
H 0.29 -0.02 3.39
C 2.09 -1.36 0.05
C -2.90 2.45 -0.83
C 0.72 -0.37 1.30
C 3.46 -2.32 -1.65
O 2.85 -1.86 -2.57
C -3.82 1.74 1.26
N 1.23 -0.74 -0.81
C -0.01 0.17 2.37
C -1.10 0.97 2.08

Structure: CC(=O)Oc1nc2ccc(N(C)C)cc2[nH]1

22
C10H9FO2
C 0.55 -0.76 -0.01
C -1.40 1.73 1.06
C 1.64 0.16 -2.37
H -1.06 -1.50 -1.22
H -2.05 2.38 0.48
H 3.26 0.93 -1.20
H -0.42 1.67 0.60
C 1.77 -0.08 0.00
C -2.02 0.37 1.15
C -0.11 -0.98 -1.21
H 2.27 0.11 0.94
C -0.02 -1.27 1.27
F 2.17 0.62 -3.51
O -3.11 0.09 0.69
C 0.44 -0.52 -2.41
C 2.32 0.39 -1.18
O 0.02 -0.41 2.40
H 0.20 -2.31 1.51
H -0.06 -0.66 -3.35
H -1.26 2.12 2.06
H -1.88 -1.38 2.45
C -1.26 -0.72 1.85

Structure: CC(=O)[C@@H]1O[C@@H]1c1ccc(F)cc1